## Computed conformers (gas phase, atoms numbered as in the SMILES, hydrogens last, ±0.4 kJ/mol)

### C1C[C@@H]2CCSC[C@@H]2C[C@H]2OCO[C@@H]2C1

conformer: shape, ΔE (kJ/mol)
- 1: C2 on C3 equatorial; C9 on C8 axial, 0.0
- 2: C2 on C3 equatorial; C9 on C8 axial, 6.6
- 3: differs in other angles, 13.9
- 4: C2 on C3 axial; C9 on C8 equatorial, 16.8
- 5: differs in other angles, 24.9

### C1C[C@@H]2CCSC[C@@H]2C[C@H]2OCO[C@H]2C1

- 1: C2 on C3 axial; C9 on C8 equatorial, 0.0
- 2: differs in other angles, 26.5
- 3: differs in other angles, 28.1
- 4: differs in other angles, 29.6
- 5: differs in other angles, 38.2

### C1C[C@@H]2CCSC[C@@H]2N1

- 1: C2 on C3 equatorial; N9 on C8 axial, 0.0
- 2: C2 on C3 axial; N9 on C8 equatorial, 5.8
- 3: differs in other angles, 9.1
- 4: differs in other angles, 12.9

### C1C[C@@H]2CCSC[C@H]2N1

- 1: C2 on C3 equatorial; N9 on C8 equatorial, 0.0
- 2: differs in other angles, 25.1

### C1C[C@@H]2CCSC[C@H]2O1

- 1: C2 on C3 equatorial; O9 on C8 equatorial, 0.0
- 2: differs in other angles, 23.4

### C1C[C@@H]2CCSCN[C@H]2C1

- 1: differs in other angles, 0.0
- 2: differs in other angles, 7.8
- 3: differs in other angles, 10.6
- 4: differs in other angles, 15.7